## Isomers (computed, isolated molecules, 298.15 K, from a machine-learned potential, ±0.2 kcal/mol)

### C9H16O2Si

isomer: ΔH relative to the lowest isomer listed (kcal/mol)
C=C[C@H](CC(=O)O)C[C@@H]([SiH3])C=C: 0.0
C=C[C@H](CC(=O)O)C[C@H]([SiH3])C=C: 1.1

### C12H14N2O2

C=C[C@H](N/C=C\[N+](=O)[O-])c1ccc(C)cc1: 0.0
C=C[C@H](N/C=C/[N+](=O)[O-])c1ccc(C)cc1: 2.5